Conformers, calculated (gas phase, atoms numbered as in the SMILES, hydrogens last, from a machine-learned potential, ±0.004 eV)

OCCOCC[C@@H]1CCC[C@@H]1OC1CCC1

conformer,shape,relative energy (eV)
1,H17-O1-C2-C3 41°; O1-C2-C3-O4 -55°; C2-C3-O4-C5 -80°; C3-O4-C5-C6 -177°; O4-C5-C6-C7 57°; hydrogen bond O1-H···O4 2.27 Å,0.000
2,H17-O1-C2-C3 39°; O1-C2-C3-O4 -54°; C2-C3-O4-C5 -76°; C3-O4-C5-C6 -168°; O4-C5-C6-C7 66°; hydrogen bond O1-H···O4 2.27 Å,0.029
3,H17-O1-C2-C3 -33°; O1-C2-C3-O4 50°; C2-C3-O4-C5 71°; C3-O4-C5-C6 77°; O4-C5-C6-C7 -179°; hydrogen bond O1-H···O4 2.20 Å,0.052
4,H17-O1-C2-C3 -49°; O1-C2-C3-O4 60°; C2-C3-O4-C5 -167°; C3-O4-C5-C6 -73°; O4-C5-C6-C7 -72°,0.061
5,H17-O1-C2-C3 50°; O1-C2-C3-O4 -59°; C2-C3-O4-C5 176°; C3-O4-C5-C6 -175°; O4-C5-C6-C7 71°,0.063

OCCOCC[C@@H]1CCC[C@H]1OC1CCC1

conformer,shape,relative energy (eV)
1,H17-O1-C2-C3 -58°; O1-C2-C3-O4 61°; C2-C3-O4-C5 -159°; C3-O4-C5-C6 156°; O4-C5-C6-C7 -65°; hydrogen bond O1-H···O12 1.98 Å,0.000
2,H17-O1-C2-C3 50°; O1-C2-C3-O4 -61°; C2-C3-O4-C5 171°; C3-O4-C5-C6 180°; O4-C5-C6-C7 53°,0.028
3,H17-O1-C2-C3 60°; O1-C2-C3-O4 68°; C2-C3-O4-C5 -178°; C3-O4-C5-C6 -176°; O4-C5-C6-C7 -65°,0.059
4,H17-O1-C2-C3 -44°; O1-C2-C3-O4 55°; C2-C3-O4-C5 86°; C3-O4-C5-C6 86°; O4-C5-C6-C7 179°; hydrogen bond O1-H···O4 2.27 Å,0.064
5,H17-O1-C2-C3 -61°; O1-C2-C3-O4 70°; C2-C3-O4-C5 -153°; C3-O4-C5-C6 86°; O4-C5-C6-C7 77°; hydrogen bond O1-H···O12 1.89 Å,0.084

OCCOCCOB(O)c1ccccn1

conformer,shape,relative energy (eV)
1,H16-O1-C2-C3 51°; O1-C2-C3-O4 -61°; C2-C3-O4-C5 166°; C3-O4-C5-C6 61°; O4-C5-C6-O7 52°; hydrogen bond O9-H···N15 2.20 Å,0.000
2,H16-O1-C2-C3 -71°; O1-C2-C3-O4 177°; C2-C3-O4-C5 174°; C3-O4-C5-C6 -79°; O4-C5-C6-O7 -61°; hydrogen bond O9-H···N15 2.21 Å,0.063
3,H16-O1-C2-C3 122°; O1-C2-C3-O4 -70°; C2-C3-O4-C5 87°; C3-O4-C5-C6 -142°; O4-C5-C6-O7 65°; hydrogen bond O1-H···N15 1.94 Å,0.085
4,H16-O1-C2-C3 -51°; O1-C2-C3-O4 62°; C2-C3-O4-C5 -169°; C3-O4-C5-C6 86°; O4-C5-C6-O7 180°,0.258
5,H16-O1-C2-C3 71°; O1-C2-C3-O4 178°; C2-C3-O4-C5 178°; C3-O4-C5-C6 175°; O4-C5-C6-O7 178°,0.434

OCCOCCc1cc(C(F)(F)F)ccn1

conformer,shape,relative energy (eV)
1,H17-O1-C2-C3 -63°; O1-C2-C3-O4 72°; C2-C3-O4-C5 -133°; C3-O4-C5-C6 84°; O4-C5-C6-C7 63°; hydrogen bond O1-H···N16 1.91 Å,0.000
2,H17-O1-C2-C3 52°; O1-C2-C3-O4 -61°; C2-C3-O4-C5 175°; C3-O4-C5-C6 178°; O4-C5-C6-C7 -64°,0.054
3,H17-O1-C2-C3 -52°; O1-C2-C3-O4 61°; C2-C3-O4-C5 -173°; C3-O4-C5-C6 -177°; O4-C5-C6-C7 66°,0.056
4,H17-O1-C2-C3 51°; O1-C2-C3-O4 -61°; C2-C3-O4-C5 169°; C3-O4-C5-C6 66°; O4-C5-C6-C7 51°,0.103
5,H17-O1-C2-C3 -51°; O1-C2-C3-O4 61°; C2-C3-O4-C5 -178°; C3-O4-C5-C6 -180°; O4-C5-C6-C7 179°,0.111

OCCOCN1CC[C@@]2(F)OCS[C@@H]12

conformer,shape,relative energy (eV)
1,H15-O1-C2-C3 -64°; O1-C2-C3-O4 72°; C2-C3-O4-C5 -82°; C3-O4-C5-N6 90°; O4-C5-N6-C7 -175°; hydrogen bond O1-H···N6 1.92 Å,0.000
2,H15-O1-C2-C3 52°; O1-C2-C3-O4 -61°; C2-C3-O4-C5 177°; C3-O4-C5-N6 178°; O4-C5-N6-C7 64°,0.047
3,H15-O1-C2-C3 -52°; O1-C2-C3-O4 61°; C2-C3-O4-C5 -175°; C3-O4-C5-N6 -68°; O4-C5-N6-C7 -69°,0.064
4,H15-O1-C2-C3 -52°; O1-C2-C3-O4 66°; C2-C3-O4-C5 -165°; C3-O4-C5-N6 172°; O4-C5-N6-C7 -178°,0.065
5,H15-O1-C2-C3 55°; O1-C2-C3-O4 -60°; C2-C3-O4-C5 174°; C3-O4-C5-N6 -67°; O4-C5-N6-C7 -66°,0.071

OCCOCc1cscn1

conformer,shape,relative energy (eV)
1,H11-O1-C2-C3 50°; O1-C2-C3-O4 -62°; C2-C3-O4-C5 173°; C3-O4-C5-C6 179°; O4-C5-C6-C7 -5°,0.000
2,H11-O1-C2-C3 74°; O1-C2-C3-O4 -57°; C2-C3-O4-C5 -68°; C3-O4-C5-C6 124°; O4-C5-C6-C7 124°; hydrogen bond O1-H···N10 2.03 Å,0.012
3,H11-O1-C2-C3 50°; O1-C2-C3-O4 -61°; C2-C3-O4-C5 171°; C3-O4-C5-C6 66°; O4-C5-C6-C7 78°,0.032
4,H11-O1-C2-C3 51°; O1-C2-C3-O4 -61°; C2-C3-O4-C5 177°; C3-O4-C5-C6 -66°; O4-C5-C6-C7 -71°,0.042
5,H11-O1-C2-C3 -30°; O1-C2-C3-O4 -70°; C2-C3-O4-C5 66°; C3-O4-C5-C6 59°; O4-C5-C6-C7 95°; hydrogen bond O1-H···N10 2.03 Å,0.052